# (KBr)3 clusters by shape (machine-learned potential, ±0.4 kcal/mol), computed

shape       neighbours per atom  length × width × height (Å)  energy above the lowest (kcal/mol)
flat sheet  2.3                  6.2 × 3.3 × 0.0              0.0
flat ring   2.0                  5.9 × 5.4 × 0.0              1.5
chain       1.7                  14.9 × 0.1 × 0.1             33.6

Lowest (Å):
Br -0.838 0.567 -0.613
Br 3.221 -0.443 1.128
K -1.516 3.072 -2.202
K 2.175 1.944 -0.508
K 0.507 -1.615 1.028
Br 1.149 4.353 -2.127

---

# (PbS)3 clusters by shape (machine-learned potential, ±1.7 kJ/mol)

shape: flat ring, irregular, bent sheet
neighbours per atom: 2.0, 2.7, 2.3
length × width × height (Å): 5.0 × 4.5 × 0.1, 3.7 × 2.8 × 2.7, 4.3 × 2.8 × 1.7
energy above the lowest (kJ/mol): 91, 0, 34

Lowest (Å):
S (2.40, 0.40, 0.76); Pb (1.79, 2.13, -0.98); Pb (-0.11, 0.18, 0.86); S (-0.39, 2.94, 0.57); S (-0.27, 0.49, -1.91); Pb (-1.83, 2.43, -1.45)